## Geometry and vibrations (calculated, isolated molecules, Å, at the energy minimum)

### C=C[C@@H](O/C=C\c1ccc(Cl)cc1)C(F)F, C12H11ClF2O

27
C12H11ClF2O
C -2.5806 -0.6174 3.4727
C -2.4558 -0.4014 2.1659
C -1.7030 0.7585 1.5980
O -0.7094 0.3362 0.6701
C 0.3303 -0.3481 1.2226
C 1.4063 -0.7380 0.5288
C 1.7233 -0.5312 -0.8820
C 0.9712 0.2791 -1.7438
C 1.3382 0.4369 -3.0731
C 2.4610 -0.2189 -3.5591
Cl 2.9103 -0.0295 -5.2205
C 3.2299 -1.0227 -2.7293
C 2.8573 -1.1682 -1.4014
C -2.6049 1.6720 0.7902
F -1.9003 2.7355 0.3427
F -3.5886 2.1433 1.5923
H -2.1388 0.0554 4.1957
H -3.1329 -1.4637 3.8526
H -2.8949 -1.0815 1.4452
H -1.2510 1.3580 2.3938
H 0.2309 -0.5825 2.2745
H 2.1353 -1.2926 1.1044
H 0.1025 0.7970 -1.3714
H 0.7588 1.0671 -3.7314
H 4.1036 -1.5226 -3.1199
H 3.4567 -1.7917 -0.7513
H -3.0553 1.1712 -0.0664

Harmonic vibrations (cm^-1): 9, 24, 45, 63, 70, 80, 115, 150, 204, 224, 266, 296, 322, 344, 390, 415, 434, 450, 477, 513, 562, 592, 626, 642, 686, 720, 757, 783, 836, 840, 854, 931, 942, 965, 966, 987, 1014, 1034, 1043, 1121, 1122, 1124, 1133, 1147, 1172, 1184, 1204, 1225, 1283, 1300, 1317, 1322, 1329, 1342, 1387, 1432, 1444, 1458, 1469, 1532, 1609, 1643, 1697, 1708, 3043, 3101, 3149, 3166, 3172, 3180, 3193, 3207, 3212, 3240, 3246
Zero-point energy: 127.6 kcal/mol
Entropy at 298.15 K (vibrations below 60 cm^-1 counted as 60): 531.9 J/(mol K)
Rotational constants (GHz): 1.010, 0.177, 0.156

### CC(=O)[C@@H](C)CCCl, C6H11ClO

19
C6H11ClO
C -0.9616 -0.3625 2.1418
C -0.5889 -0.7097 0.7255
O -1.0942 -1.6444 0.1402
C 0.4673 0.1611 0.0660
C 1.8448 -0.3905 0.4457
C 0.3075 0.1947 -1.4472
C -1.0299 0.7119 -1.9320
Cl -1.3344 2.3918 -1.3783
H -0.0718 -0.1769 2.7425
H -1.5403 0.5628 2.1297
H -1.5551 -1.1580 2.5808
H 0.3720 1.1724 0.4666
H 2.6286 0.2235 0.0045
H 1.9571 -1.4088 0.0740
H 1.9938 -0.4013 1.5245
H 1.1073 0.8030 -1.8725
H 0.4176 -0.8200 -1.8362
H -1.8518 0.1095 -1.5596
H -1.0679 0.7412 -3.0162

Harmonic vibrations (cm^-1): 35, 59, 123, 131, 187, 222, 263, 270, 305, 416, 474, 595, 608, 685, 729, 854, 900, 968, 986, 1013, 1021, 1092, 1116, 1151, 1186, 1211, 1272, 1313, 1333, 1383, 1393, 1413, 1416, 1469, 1473, 1484, 1501, 1506, 1512, 1768, 3039, 3042, 3043, 3059, 3091, 3105, 3113, 3120, 3121, 3164, 3166
Zero-point energy: 101.4 kcal/mol
Entropy at 298.15 K (vibrations below 60 cm^-1 counted as 60): 410.0 J/(mol K)
Rotational constants (GHz): 2.294, 1.034, 0.939